**Binding of pairs of molecules (computed, isolated molecules, best geometry found, against the relaxed molecules far apart, from a machine-learned potential, ±0.4 kJ/mol)**

pair: energy gained on contact (kJ/mol)
S with OO: 18.3
NCC1=C[C@@H]1O with Clc1ccccc1: 19.2
NC(=S)NCO with C1CCOC1: 40.7
C#C with CC#N: 12.7
NC1C=C1 with N#Cc1ccccc1: 23.1
CCO[SiH3] with C1CCOC1: 15.8